# Geometry, calculated (gas phase, Å, at the energy minimum)

20
C7H11NO
H 0.39 0.12 -3.33
H 0.22 0.66 2.66
H 0.60 -4.17 -0.78
H 2.14 -3.45 -0.30
C 1.06 -3.30 -0.30
C 0.42 -1.07 -1.60
N -0.76 0.88 2.62
C -1.01 1.83 1.54
H 0.82 2.64 -0.26
C 0.07 0.17 -2.30
H -2.08 2.07 1.57
O 0.72 1.32 -1.76
H 0.72 -3.25 0.73
C 0.28 1.75 -0.55
C 0.71 -2.08 -1.02
C -0.66 1.21 0.23
H -1.01 0.32 -2.27
H -1.16 0.29 -0.03
H -1.01 1.28 3.52
H -0.46 2.78 1.65

Structure: CC#CCO/C=C/CN